Dissociation curves of NC[C@@H]1CC1=O and C#C, N···H, computed (isolated molecules, molecules kept rigid in the shapes that they have in contact, zero with the same shapes far apart, machine-learned potential, ±0.4 kJ/mol)

| distance (Å) | energy (kJ/mol) |
| --- | --- |
| 1.85 | -8 |
| 2.05 | -17 |
| 2.25 | -19 |
| 2.45 | -18 |
| 2.65 | -15 |
| 2.95 | -12 |
| 3.25 | -9 |
| 3.75 | -5 |
| 4.25 | -3 |
| 5.25 | -1 |
| 6.25 | -1 |
| 8.25 | 0 |